Computed bond lengths and angles (isolated molecules, atoms numbered as in the SMILES, hydrogens last)

NC(=O)Nc1ccco1

| bond | length (Å) |
| --- | --- |
| N1-C2 | 1.366 |
| C2=O3 | 1.213 |
| C2-N4 | 1.391 |
| N4-C5 | 1.385 |
| C5:C6 | 1.356 |
| C6:C7 | 1.434 |
| C7:C8 | 1.352 |
| C8:O9 | 1.367 |
| O9:C5 | 1.364 |

| angle | value (degrees) |
| --- | --- |
| N1-C2-O3 | 124.0 |
| N1-C2-N4 | 115.2 |
| O3-C2-N4 | 120.8 |
| C2-N4-C5 | 125.8 |
| N4-C5-C6 | 132.9 |
| N4-C5-O9 | 116.4 |
| C6-C5-O9 | 110.6 |
| C5-C6-C7 | 106.0 |
| C6-C7-C8 | 106.4 |
| C7-C8-O9 | 110.5 |
| C8-O9-C5 | 106.5 |

COC(=O)[C@H]1CC[C@@H]1S(C)(=O)=O

| bond | length (Å) |
| --- | --- |
| C1-O2 | 1.434 |
| O2-C3 | 1.337 |
| C3=O4 | 1.207 |
| C3-C5 | 1.496 |
| C5-C6 | 1.548 |
| C6-C7 | 1.546 |
| C7-C8 | 1.545 |
| C8-S9 | 1.770 |
| S9-C10 | 1.764 |
| S9=O11 | 1.435 |
| S9=O12 | 1.437 |
| C8-C5 | 1.535 |

| angle | value (degrees) |
| --- | --- |
| C1-O2-C3 | 114.7 |
| O2-C3-O4 | 123.9 |
| O2-C3-C5 | 111.3 |
| O4-C3-C5 | 124.8 |
| C3-C5-C6 | 119.4 |
| C3-C5-C8 | 117.1 |
| C6-C5-C8 | 88.4 |
| C5-C6-C7 | 88.2 |
| C6-C7-C8 | 88.1 |
| C7-C8-S9 | 114.6 |
| C7-C8-C5 | 88.7 |
| S9-C8-C5 | 118.0 |
| C8-S9-C10 | 104.0 |
| C8-S9-O11 | 107.6 |

CC(=O)[C@H]1CSCC[C@@H](S(N)(=O)=O)C1

| bond | length (Å) |
| --- | --- |
| C1-C2 | 1.506 |
| C2=O3 | 1.211 |
| C2-C4 | 1.524 |
| C4-C5 | 1.523 |
| C5-S6 | 1.807 |
| S6-C7 | 1.809 |
| C7-C8 | 1.527 |
| C8-C9 | 1.529 |
| C9-S10 | 1.782 |
| S10-N11 | 1.654 |
| S10=O12 | 1.429 |
| S10=O13 | 1.430 |
| C9-C14 | 1.532 |
| C14-C4 | 1.539 |

| angle | value (degrees) |
| --- | --- |
| C1-C2-O3 | 122.2 |
| C1-C2-C4 | 116.4 |
| O3-C2-C4 | 121.4 |
| C2-C4-C5 | 109.8 |
| C2-C4-C14 | 106.8 |
| C5-C4-C14 | 114.7 |
| C4-C5-S6 | 116.0 |
| C5-S6-C7 | 99.1 |
| S6-C7-C8 | 115.2 |
| C7-C8-C9 | 113.2 |
| C8-C9-S10 | 107.2 |
| C8-C9-C14 | 115.3 |
| S10-C9-C14 | 110.7 |
| C9-S10-N11 | 102.6 |

COC(=O)c1ccccc1Cc1ccccc1

| bond | length (Å) |
| --- | --- |
| C1-O2 | 1.431 |
| O2-C3 | 1.343 |
| C3=O4 | 1.207 |
| C3-C5 | 1.489 |
| C5:C6 | 1.395 |
| C6:C7 | 1.388 |
| C7:C8 | 1.388 |
| C8:C9 | 1.390 |
| C9:C10 | 1.394 |
| C10-C11 | 1.509 |
| C11-C12 | 1.513 |
| C12:C13 | 1.396 |
| C13:C14 | 1.389 |
| C14:C15 | 1.391 |
| C15:C16 | 1.390 |
| C16:C17 | 1.392 |
| C10:C5 | 1.405 |
| C17:C12 | 1.393 |

| angle | value (degrees) |
| --- | --- |
| C1-O2-C3 | 114.1 |
| O2-C3-O4 | 122.7 |
| O2-C3-C5 | 111.8 |
| O4-C3-C5 | 125.4 |
| C3-C5-C6 | 118.6 |
| C3-C5-C10 | 121.1 |
| C6-C5-C10 | 120.3 |
| C5-C6-C7 | 120.8 |
| C6-C7-C8 | 119.4 |
| C7-C8-C9 | 119.9 |
| C8-C9-C10 | 121.8 |
| C9-C10-C11 | 119.0 |
| C9-C10-C5 | 117.9 |
| C11-C10-C5 | 123.0 |

CP(C)/C=C/[C@H]1C[C@H]1O

| bond | length (Å) |
| --- | --- |
| C1-P2 | 1.840 |
| P2-C3 | 1.840 |
| P2-C4 | 1.810 |
| C4=C5 | 1.339 |
| C5-C6 | 1.469 |
| C6-C7 | 1.521 |
| C7-C8 | 1.481 |
| C8-O9 | 1.396 |
| C8-C6 | 1.515 |

| angle | value (degrees) |
| --- | --- |
| C1-P2-C3 | 98.1 |
| C1-P2-C4 | 99.2 |
| C3-P2-C4 | 99.3 |
| P2-C4-C5 | 121.8 |
| C4-C5-C6 | 124.4 |
| C5-C6-C7 | 119.1 |
| C5-C6-C8 | 119.3 |
| C7-C6-C8 | 58.4 |
| C6-C7-C8 | 60.6 |
| C7-C8-O9 | 115.9 |
| C7-C8-C6 | 61.0 |
| O9-C8-C6 | 119.3 |